## Calculated conformers (gas phase, atoms numbered as in the SMILES, hydrogens last, ±0.4 kJ/mol)

### O=C(O)/C=C/c1ccccc1

conformer: shape | energy above the lowest (kJ/mol)
1: O1-C2-O3-H12 0°; O1-C2-C4-C5 0°; C4-C5-C6-C7 180° | 0.00
2: O1-C2-O3-H12 0°; O1-C2-C4-C5 180°; C4-C5-C6-C7 180° | 1.53
3: O1-C2-O3-H12 -180°; O1-C2-C4-C5 0°; C4-C5-C6-C7 -177° | 22.89
4: O1-C2-O3-H12 177°; O1-C2-C4-C5 172°; C4-C5-C6-C7 -173° | 27.76

19
O=C(O)/C=C/c1ccccc1 conformer 1, 0.00 kJ/mol
O -3.931 -0.267 0.282
C -3.253 -0.705 -0.613
O -3.782 -1.373 -1.662
C -1.788 -0.604 -0.726
C -1.095 0.020 0.235
C 0.353 0.210 0.291
C 0.893 0.894 1.383
C 2.263 1.102 1.489
C 3.114 0.624 0.501
C 2.588 -0.061 -0.593
C 1.222 -0.266 -0.699
H -4.734 -1.397 -1.509
H -1.331 -1.049 -1.597
H -1.667 0.427 1.062
H 0.228 1.265 2.152
H 2.663 1.633 2.340
H 4.180 0.780 0.580
H 3.247 -0.435 -1.363
H 0.829 -0.799 -1.553

19
O=C(O)/C=C/c1ccccc1 conformer 2, 1.53 kJ/mol
O -3.136 3.134 0.138
C -2.363 2.398 0.701
O -2.250 2.369 2.048
C -1.469 1.462 0.007
C -0.614 0.653 0.650
C 0.306 -0.302 0.032
C 1.131 -1.065 0.862
C 2.023 -1.987 0.329
C 2.102 -2.159 -1.047
C 1.285 -1.404 -1.886
C 0.395 -0.485 -1.353
H -2.882 3.020 2.374
H -1.562 1.484 -1.068
H -0.590 0.700 1.732
H 1.068 -0.930 1.934
H 2.653 -2.569 0.987
H 2.794 -2.875 -1.466
H 1.343 -1.535 -2.957
H -0.232 0.092 -2.018

19
O=C(O)/C=C/c1ccccc1 conformer 3, 22.89 kJ/mol
O 2.488 1.902 -2.505
C 1.521 1.275 -2.834
O 1.198 1.171 -4.147
C 0.608 0.574 -1.899
C 0.850 0.619 -0.582
C 0.063 -0.006 0.478
C 0.440 0.217 1.805
C -0.275 -0.346 2.855
C -1.380 -1.145 2.591
C -1.763 -1.380 1.272
C -1.050 -0.818 0.226
H 0.401 0.645 -4.247
H -0.241 0.039 -2.305
H 1.720 1.186 -0.271
H 1.302 0.838 2.009
H 0.032 -0.162 3.875
H -1.938 -1.585 3.404
H -2.619 -2.006 1.063
H -1.358 -1.016 -0.791

19
O=C(O)/C=C/c1ccccc1 conformer 4, 27.76 kJ/mol
O 1.810 -2.079 -3.543
C 1.832 -1.916 -2.353
O 2.702 -2.621 -1.595
C 0.925 -0.959 -1.680
C 0.774 -0.812 -0.357
C -0.138 0.117 0.315
C -0.054 0.252 1.703
C -0.889 1.128 2.387
C -1.827 1.877 1.689
C -1.927 1.744 0.305
C -1.091 0.874 -0.377
H 2.635 -2.352 -0.676
H 0.349 -0.372 -2.381
H 1.361 -1.419 0.328
H 0.675 -0.333 2.249
H -0.807 1.221 3.460
H -2.481 2.556 2.216
H -2.661 2.319 -0.241
H -1.188 0.776 -1.449

### O=C(O)/C=C\c1ccccc1

1: O1-C2-O3-H12 0°; O1-C2-C4-C5 1°; C4-C5-C6-C7 180° | 0.00
2: O1-C2-O3-H12 -1°; O1-C2-C4-C5 161°; C4-C5-C6-C7 140° | 5.06
3: O1-C2-O3-H12 178°; O1-C2-C4-C5 -156°; C4-C5-C6-C7 -135° | 13.74
4: O1-C2-O3-H12 -178°; O1-C2-C4-C5 14°; C4-C5-C6-C7 177° | 22.16

19
O=C(O)/C=C\c1ccccc1 conformer 1, 0.00 kJ/mol
O 1.279 1.813 -1.771
C 0.848 1.017 -2.570
O 1.037 1.186 -3.900
C 0.085 -0.219 -2.337
C -0.359 -0.782 -1.194
C -0.296 -0.458 0.232
C -0.926 -1.374 1.089
C -0.938 -1.189 2.463
C -0.315 -0.074 3.013
C 0.313 0.844 2.177
C 0.326 0.662 0.800
H 1.537 2.006 -3.993
H -0.147 -0.743 -3.252
H -0.900 -1.707 -1.368
H -1.411 -2.243 0.664
H -1.429 -1.910 3.101
H -0.319 0.079 4.083
H 0.797 1.714 2.599
H 0.817 1.378 0.163

19
O=C(O)/C=C\c1ccccc1 conformer 2, 5.06 kJ/mol
O 1.549 -2.886 -2.305
C 0.867 -2.043 -1.774
O 0.920 -0.746 -2.132
C -0.126 -2.362 -0.729
C -0.696 -1.552 0.177
C -0.437 -0.135 0.474
C -1.523 0.702 0.745
C -1.327 2.042 1.053
C -0.036 2.555 1.125
C 1.053 1.722 0.890
C 0.854 0.387 0.565
H 1.583 -0.696 -2.832
H -0.403 -3.406 -0.740
H -1.456 -2.010 0.801
H -2.527 0.300 0.701
H -2.177 2.680 1.246
H 0.121 3.595 1.375
H 2.058 2.111 0.964
H 1.703 -0.260 0.397

19
O=C(O)/C=C\c1ccccc1 conformer 3, 13.74 kJ/mol
O -0.010 -3.330 -2.244
C 0.173 -2.228 -1.803
O -0.629 -1.210 -2.174
C 1.312 -1.940 -0.888
C 1.445 -0.958 0.015
C 0.464 0.076 0.397
C 0.887 1.403 0.530
C -0.011 2.398 0.889
C -1.341 2.078 1.144
C -1.766 0.758 1.041
C -0.870 -0.238 0.671
H -0.372 -0.402 -1.715
H 2.111 -2.659 -0.999
H 2.392 -0.909 0.541
H 1.923 1.651 0.339
H 0.327 3.421 0.974
H -2.039 2.852 1.430
H -2.794 0.501 1.251
H -1.202 -1.265 0.601

19
O=C(O)/C=C\c1ccccc1 conformer 4, 22.16 kJ/mol
O -2.700 -1.002 -0.083
C -2.260 -1.644 0.831
O -3.122 -2.352 1.605
C -0.842 -1.788 1.230
C 0.253 -1.087 0.867
C 0.525 0.061 0.001
C 1.858 0.498 -0.019
C 2.251 1.582 -0.791
C 1.310 2.253 -1.564
C -0.015 1.830 -1.556
C -0.412 0.745 -0.785
H -2.644 -2.795 2.310
H -0.655 -2.590 1.935
H 1.157 -1.447 1.347
H 2.593 -0.022 0.582
H 3.283 1.900 -0.788
H 1.608 3.097 -2.170
H -0.749 2.345 -2.158
H -1.438 0.418 -0.795

### C=C(C)C[C@H](CN)OC

1: C1-C2-C4-C5 -111°; C2-C4-C5-C6 -176°; C4-C5-C6-N7 178°; C5-C6-N7-H20 -180°; C4-C5-O8-C9 -101° | 0.00
2: C1-C2-C4-C5 110°; C2-C4-C5-C6 -66°; C4-C5-C6-N7 -60°; C5-C6-N7-H20 -62°; C4-C5-O8-C9 -79° | 0.62
3: C1-C2-C4-C5 -75°; C2-C4-C5-C6 -63°; C4-C5-C6-N7 177°; C5-C6-N7-H20 179°; C4-C5-O8-C9 -83° | 2.28
4: C1-C2-C4-C5 -103°; C2-C4-C5-C6 58°; C4-C5-C6-N7 63°; C5-C6-N7-H20 78°; C4-C5-O8-C9 -69° | 4.11
5: C1-C2-C4-C5 -117°; C2-C4-C5-C6 48°; C4-C5-C6-N7 61°; C5-C6-N7-H20 55°; C4-C5-O8-C9 -161° | 5.84